Computed isomers (isolated molecules, 298.15 K)

C15H25N5O2S (±0.3 kcal/mol):

{"isomer": "NCN1[C@H](CO[C@]23NCCC[C@H]2CCc2snnc23)CC[C@H]1O", "relative_enthalpy_kcal_per_mol": 7.8}
{"isomer": "NCN1[C@H](CO[C@@]23NCCC[C@H]2CCc2snnc23)CC[C@H]1O", "relative_enthalpy_kcal_per_mol": 4.4}
{"isomer": "NCN1[C@H](CO[C@]23NCCC[C@@H]2CCc2snnc23)CC[C@H]1O", "relative_enthalpy_kcal_per_mol": 0.0}

C6H12F2N2 (±0.2 kcal/mol):

{"isomer": "C/N=C(/CC(F)F)N(C)C", "relative_enthalpy_kcal_per_mol": 3.1}
{"isomer": "C/N=C(\\CC(F)F)N(C)C", "relative_enthalpy_kcal_per_mol": 0.0}

C10H15F3 (±0.6 kcal/mol):

{"isomer": "C=CC[C@H](CCC(F)(F)F)C1CC1", "relative_enthalpy_kcal_per_mol": 41.9}
{"isomer": "C=C[C@H](CCC(F)(F)F)CC1CC1", "relative_enthalpy_kcal_per_mol": 41.8}
{"isomer": "C=C[C@H](CC)C[C@@H](C=C)C(F)(F)F", "relative_enthalpy_kcal_per_mol": 36.4}
{"isomer": "FC(F)(F)[C@H]1CCCC[C@@H]1C1CC1", "relative_enthalpy_kcal_per_mol": 22.3}
{"isomer": "FC(F)(F)[C@]12CCCC[C@H]1CCC2", "relative_enthalpy_kcal_per_mol": 1.7}
{"isomer": "FC(F)(F)[C@H]1CC[C@@H]2CCC[C@H]2C1", "relative_enthalpy_kcal_per_mol": 0.0}